Computed isomers (gas phase, 298.15 K, ±0.2 kcal/mol):

C5H9FO:

isomer,relative enthalpy (kcal/mol)
CC[C@H](O)/C=C/F,0.0
CC[C@H](O)/C=C\F,0.2

C12H23FN2O:

isomer,relative enthalpy (kcal/mol)
CCO[C@H]1C[C@H](F)NCC[C@H]2CCNC[C@@H]21,0.0
CCO[C@H]1C[C@H](F)NCC[C@@H]2CCNC[C@H]21,0.6
CCO[C@H]1C[C@@H](F)NCC[C@H]2CCNC[C@H]21,1.1
CCO[C@H]1C[C@H](F)NCC[C@@H]2CCNC[C@@H]21,2.6